Relaxed molecules, computed positions (Å). Atoms in the order of the SMILES, hydrogens last

# C=CCC[SiH2]C=C

Double bonds: C1=C2, C6=C7

Angles: C1–C2–C3 126°, C2–C3–C4 115°, C3–C4–Si5 113°, C4–Si5–C6 111°, Si5–C6–C7 123°

Positions:
C1 -2.367 0.528 2.213
C2 -2.192 0.823 0.926
C3 -0.919 0.659 0.148
C4 0.267 0.112 0.937
Si5 1.805 -0.091 -0.110
C6 1.511 -1.306 -1.483
C7 1.560 -0.970 -2.778
H8 -1.568 0.130 2.823
H9 -3.325 0.679 2.690
H10 -3.033 1.219 0.366
H11 -1.123 0.012 -0.711
H12 -0.656 1.630 -0.285
H13 0.498 0.771 1.778
H14 0.014 -0.861 1.370
H15 2.919 -0.550 0.748
H16 2.174 1.201 -0.731
H17 1.269 -2.338 -1.242
H18 1.371 -1.687 -3.567
H19 1.796 0.041 -3.089

# C[Si](C)(C)C/C=C/c1ccc(C#N)cc1

Double bond: C6=C7
Triple bond: C12#N13
Aromatic bonds: C8:C9, C8:C15, C9:C10, C10:C11, C11:C14, C14:C15

Angles: C1–Si2–C3 110°, C1–Si2–C4 110°, C1–Si2–C5 109°, C3–Si2–C4 110°, C3–Si2–C5 109°, C4–Si2–C5 108°, Si2–C5–C6 112°, C5–C6–C7 125°, C6–C7–C8 126°, C7–C8–C9 119°, C7–C8–C15 123°, C9–C8–C15 118°, C8–C9–C10 121°, C9–C10–C11 120°, C10–C11–C12 120°, C10–C11–C14 120°, C12–C11–C14 120°, C11–C12–N13 180°, C11–C14–C15 120°, C8–C15–C14 121°

C6=C7 E: C5 and C8 on opposite sides

Positions:
C1 -0.157 2.824 1.658
Si2 -1.339 2.512 0.246
C3 -2.751 3.732 0.307
C4 -0.438 2.640 -1.381
C5 -2.043 0.762 0.403
C6 -0.962 -0.252 0.541
C7 -0.517 -1.033 -0.453
C8 0.586 -1.993 -0.370
C9 0.791 -2.880 -1.433
C10 1.813 -3.817 -1.407
C11 2.662 -3.880 -0.302
C12 3.725 -4.839 -0.263
N13 4.587 -5.613 -0.228
C14 2.478 -2.997 0.766
C15 1.456 -2.066 0.727
H16 0.231 3.843 1.620
H17 -0.644 2.690 2.625
H18 0.696 2.145 1.615
H19 -3.284 3.673 1.257
H20 -3.470 3.546 -0.492
H21 -2.386 4.755 0.193
H22 0.040 3.615 -1.491
H23 0.336 1.876 -1.460
H24 -1.124 2.510 -2.221
H25 -2.707 0.738 1.272
H26 -2.652 0.560 -0.482
H27 -0.486 -0.314 1.514
H28 -1.015 -0.978 -1.416
H29 0.132 -2.837 -2.290
H30 1.956 -4.499 -2.232
H31 3.143 -3.044 1.617
H32 1.341 -1.381 1.555